**Computed bond dissociation enthalpies (isolated molecules, 298.15 K, from a machine-learned potential, ±0.4 kcal/mol)**

OCc1ccsc1

bond	radicals formed	bond dissociation enthalpy (kcal/mol)
C-O	[OH] + [CH2]c1ccsc1	81.9
C-H	O[CH]c1ccsc1 + [H]	84.4
C-C	[CH2]O + [c]1ccsc1	102.0
O-H	[O]Cc1ccsc1 + [H]	105.4
C-H	OCc1[c]csc1 + [H]	116.0
C-H	OCc1c[c]sc1 + [H]	117.6
C-H	OCc1[c]scc1 + [H]	117.9

CSc1cc(F)no1

bond	radicals formed	bond dissociation enthalpy (kcal/mol)
C-S	[CH3] + Fc1cc([S])on1	67.1
C-S	C[S] + Fc1c[c]on1	93.0
C-H	[CH2]Sc1cc(F)no1 + [H]	96.0
C-H	CSc1[c]c(F)no1 + [H]	123.2
C-F	CSc1c[c]no1 + [F]	127.1

C=CNC(Cl)C=C

bond	radicals formed	bond dissociation enthalpy (kcal/mol)
C-N	C=C[NH] + C=C[CH]Cl	59.2
C-Cl	C=C[CH]NC=C + [Cl]	65.2
C-H	C=CN[C](Cl)C=C + [H]	83.3
N-H	C=C[N]C(Cl)C=C + [H]	87.5
C-C	C=CN[CH]Cl + [CH]=C	95.4
C-N	[CH]=C + C=CC([NH])Cl	102.2
C-H	C=[C]NC(Cl)C=C + [H]	108.3
C-H	C=[C]C(Cl)NC=C + [H]	108.8
C-H	[CH]=CC(Cl)NC=C + [H]	112.1
C-H	[CH]=CNC(Cl)C=C + [H]	113.6